# Geometry, calculated (gas phase, Å, at the energy minimum)

19
C5H8N2O4
O -0.384 2.169 2.629
H -1.529 0.624 0.377
N -0.396 -1.093 -0.113
O -1.434 -2.788 -1.123
H 1.356 0.320 1.331
N -1.409 -2.055 -0.151
H 0.837 3.043 1.274
H -0.949 -0.328 1.754
C 0.314 2.147 1.648
H 2.118 -0.386 -0.765
C 1.308 0.181 -1.236
H -0.673 -0.190 -1.999
O 0.991 1.308 -0.439
C -0.692 0.034 0.766
C 0.557 0.893 0.837
H 0.387 -1.613 -1.971
C 0.103 -0.715 -1.432
H 1.648 0.560 -2.196
O -2.153 -2.111 0.811
SMILES: O=C[C@H]1CN([N+](=O)[O-])CCO1

17
C4H5N3O3S2
H -4.208 -0.011 -3.239
O -3.896 -0.460 -2.449
C 1.421 1.099 -0.683
S 0.109 1.246 -1.768
N -0.094 -0.448 0.158
N 1.403 -0.221 2.916
H 2.321 1.682 -0.768
C -2.072 -0.421 -1.230
N -2.640 0.091 -2.253
O 3.266 0.643 1.562
H 0.627 -0.867 2.963
O 2.514 -1.724 1.341
H 1.157 0.729 3.156
C 1.129 0.156 0.254
S 2.240 -0.343 1.527
H -2.538 -1.186 -0.618
C -0.740 0.034 -0.870
SMILES: NS(=O)(=O)c1csc(/C=N/O)n1

23
C11H10BrN
H -3.383 3.306 0.354
C -0.834 -0.946 -1.243
H 0.978 -2.711 -2.144
H 0.392 1.230 1.711
H -2.657 0.150 -1.080
C -1.220 0.789 0.394
C 0.931 -0.344 0.335
C 0.482 -1.144 -0.751
C 2.252 -0.566 0.804
C 3.073 -1.512 0.247
Br 2.930 0.457 2.246
N -2.699 2.676 -0.041
H -1.961 3.248 -0.432
C 1.341 -2.114 -1.317
H 3.262 -3.038 -1.263
H -1.172 -1.559 -2.069
C -2.155 1.801 0.997
C -1.661 -0.007 -0.692
C 2.608 -2.295 -0.829
H -2.998 1.279 1.454
H -1.631 2.331 1.799
H 4.071 -1.653 0.634
C 0.050 0.621 0.886
SMILES: NCc1ccc2cccc(Br)c2c1

23
C7H15N
C -2.173 -0.655 0.855
H -2.064 1.746 -0.516
H -2.930 -0.329 1.568
H 1.460 -1.579 -1.913
H -0.786 2.492 0.445
N 0.568 -1.385 0.014
H -2.657 -0.762 -0.118
H -0.480 -0.040 -1.250
H 2.360 -2.326 -0.580
H 1.149 1.620 -1.042
H 3.099 -0.199 0.222
H -0.522 0.378 1.744
H -0.097 -2.121 -0.180
H 2.998 0.188 -1.492
C -1.033 0.354 0.777
C 0.003 -0.062 -0.257
C 1.738 -1.476 -0.855
H -2.315 2.046 1.202
C 2.421 -0.129 -0.626
H 1.403 1.303 0.668
C -1.576 1.742 0.461
C 1.254 0.829 -0.302
H -1.819 -1.635 1.175
SMILES: CC(C)[C@H]1CCCN1

20
C5H11NO2Si
H 0.848 -1.465 2.479
H 1.001 1.818 -0.118
O -1.141 0.331 0.915
H -2.276 -0.613 -1.453
C 1.276 1.202 -0.966
H 2.787 2.508 -1.635
H -1.738 1.770 -1.317
H -0.336 -2.533 1.780
H 2.531 0.980 -2.644
C 2.252 1.583 -1.789
H -1.167 0.503 -3.253
N -1.076 -1.266 3.263
Si -1.304 0.446 -1.779
C -0.348 -0.580 0.973
H -0.935 -0.325 3.607
C 0.450 -0.022 -1.187
H -2.037 -1.300 2.950
C -0.190 -1.519 2.151
O 0.494 -0.886 -0.013
H 0.909 -0.633 -1.962
SMILES: C=C[C@H]([SiH3])OC(=O)CN

50
C16H27NO4S2
C -0.248 1.286 0.737
H -2.720 0.729 -1.174
S -2.781 2.416 1.373
O -3.341 1.104 1.551
N -1.521 2.490 -1.008
C 1.040 -0.757 0.122
O 3.555 -3.079 0.333
O 4.850 -2.377 -1.348
H 0.745 1.707 0.562
C -1.233 2.406 0.391
H -1.556 2.291 3.398
C 0.154 -2.033 2.141
H 2.395 -2.814 -2.368
H -2.242 3.180 -1.171
H 2.224 -1.651 1.684
H 1.771 0.568 -4.037
H -2.409 -0.565 0.353
H 0.322 -2.223 3.202
C -1.846 1.207 -1.625
H -2.004 -2.118 2.198
C 1.437 0.023 -3.153
H 0.392 -2.008 -1.538
C -1.220 -1.413 1.919
H 1.115 -2.905 -0.236
H -3.167 3.033 3.566
S 3.005 -0.514 -2.423
H 0.090 1.656 -3.022
C -2.262 2.995 2.965
H -1.391 -1.895 -0.162
H 0.896 -0.852 -3.517
H 1.163 1.553 -1.665
H 1.335 -0.236 2.198
H -2.082 1.400 -2.672
C 1.195 -1.978 -0.804
C 0.538 0.948 -2.321
H -0.303 1.090 1.806
H -0.800 3.359 0.711
H -0.902 -0.631 -2.053
C -0.622 0.295 -1.543
H 1.818 -0.040 -0.155
O -3.590 3.447 0.775
H 5.513 -2.744 -0.749
C -0.329 -0.042 -0.058
C -1.419 -0.997 0.465
C 1.266 -1.143 1.593
H -1.831 3.987 2.867
H -1.355 -0.548 2.572
H 0.189 -3.008 1.648
C 2.506 -2.054 -1.587
C 3.662 -2.546 -0.740
SMILES: CS(=O)(=O)[C@H]1C[C@]23CCCC[C@H]2C[C@H](C(=O)O)SCC[C@@H]3CN1